Computed enthalpies of isomers (gas phase, 298.15 K, ±0.2 kcal/mol)

C12H10ClF3O

| isomer | enthalpy above the lowest of these (kcal/mol) |
| --- | --- |
| C=C(CO/C=C/c1ccc(Cl)cc1)C(F)(F)F | 0.5 |
| C=C(CO/C=C\c1ccc(Cl)cc1)C(F)(F)F | 0.0 |

C8H8N2O

| isomer | enthalpy above the lowest of these (kcal/mol) |
| --- | --- |
| N#C[C@@H]1C=C[C@@H](C(N)=O)C=C1 | 0.6 |
| N#C[C@@H]1C=C[C@H](C(N)=O)C=C1 | 0.0 |